## Tautomeric equilibria (computed, gas phase, 298.15 K, ±2 kJ/mol)

tautomer A: tautomer B | ΔH (A to B) (kJ/mol) | ΔG (A to B) (kJ/mol) | B at equilibrium (%)
O=[N+]([O-])c1ccc(C2CC2CC=S)cc1: O=[N+]([O-])c1ccc(C2CC2C=CS)cc1 | -12 | -11 | >99
OC1CC1CC=S: OC1CC1C=CS | -5 | -5 | 90